**Reaction enthalpies from bond strengths, computed (gas phase, 298.15 K, bond dissociation enthalpies in kcal/mol, ±0.6 kcal/mol)**

C#CCc1cccc(C(F)F)c1 + hydrogen chloride (Cl) -> FC(F)c1cccc(Cl)c1 + propyne (C#CC); broken C-C in C#CCc1cccc(C(F)F)c1 90.8, Cl-H in hydrogen chloride (Cl) 103.0; formed C-Cl in FC(F)c1cccc(Cl)c1 96.7, C-H in propyne (C#CC) 91.5; ΔH 193.8 - 188.2 = 5.6 kcal/mol